Proton affinities (computed, isolated molecules, 298.15 K, ±0.5 kcal/mol)

CC(C)(C)c1cocn1:

ion formed,atom,proton affinity (kcal/mol)
CC(C)(C)c1coc[nH+]1,N,216.1

CCc1c[nH]c(S)n1:

ion formed,atom,proton affinity (kcal/mol)
CCc1c[nH]c(S)[nH+]1,N,229.2
CCc1c[nH]c([SH2+])n1,S,183.7

CC(=O)OC(F)CP(C)C:

ion formed,atom,proton affinity (kcal/mol)
CC(=O)OC(F)C[PH+](C)C,P,226.7

CN(C)CC=C=C[SiH3]:

ion formed,atom,proton affinity (kcal/mol)
C[NH+](C)CC=C=C[SiH3],N,230.1